Computed effects of one substituent (gas phase, 298.15 K, ±0.5 kcal/mol):

Addition of hydrogen cyanide to the carbonyl group with C#N:

| substituent | molecule | product | reaction enthalpy (kcal/mol) |
| --- | --- | --- | --- |
| H | C=CCC=O | C=CCC(O)C#N | -15.1 |
| methoxymethyl | C=CCC(=O)COC | C=CCC(O)(C#N)COC | -14.1 |
| benzyl | C=CCC(=O)Cc1ccccc1 | C=CCC(O)(C#N)Cc1ccccc1 | -13.2 |
| propargyl | C#CCC(=O)CC=C | C#CCC(O)(C#N)CC=C | -13.2 |
| ethyl | C=CCC(=O)CC | C=CCC(O)(C#N)CC | -12.9 |
| 2-hydroxyethyl | C=CCC(=O)CCO | C=CCC(O)(C#N)CCO | -12.4 |
| ethynyl | C#CC(=O)CC=C | C#CC(O)(C#N)CC=C | -8.7 |

Bond dissociation enthalpy:

| substituent | molecule | product | bond dissociation enthalpy (kcal/mol) |
| --- | --- | --- | --- |
| H | NCCO[SiH3] | NC[CH]O[SiH3] + [H] | 95.2 |
| amino | NCCO[SiH2]N | NC[CH]O[SiH2]N + [H] | 95.2 |
| 4-cyanophenyl | N#Cc1ccc([SiH2]OCCN)cc1 | N#Cc1ccc([SiH2]O[CH]CN)cc1 + [H] | 95.4 |
| carboxymethyl | NCCO[SiH2]CC(=O)O | NC[CH]O[SiH2]CC(=O)O + [H] | 95.8 |
| hydroxy | NCCO[SiH2]O | NC[CH]O[SiH2]O + [H] | 95.8 |
| nitro | NCCO[SiH2][N+](=O)[O-] | NC[CH]O[SiH2][N+](=O)[O-] + [H] | 95.8 |
| silyl | NCCO[SiH2][SiH3] | NC[CH]O[SiH2][SiH3] + [H] | 96.3 |
| difluoromethyl | NCCO[SiH2]C(F)F | NC[CH]O[SiH2]C(F)F + [H] | 97.9 |

Proton affinity:

| substituent | molecule | product | proton affinity (kcal/mol) |
| --- | --- | --- | --- |
| cyano | CC(=O)OC(C#N)C[SiH3] | CC(=[OH+])OC(C#N)C[SiH3] | 190.2 |
| mercapto | CC(=O)OC(S)C[SiH3] | CC(=[OH+])OC(S)C[SiH3] | 198.2 |
| H | CC(=O)OCC[SiH3] | CC(=[OH+])OCC[SiH3] | 199.5 |
| dihydroxyboryl | CC(=O)OC(C[SiH3])B(O)O | CC(=[OH+])OC(C[SiH3])B(O)O | 202.6 |
| methylthio | CSC(C[SiH3])OC(C)=O | CSC(C[SiH3])OC(C)=[OH+] | 203.1 |
| isopropyl | CC(=O)OC(C[SiH3])C(C)C | CC(=[OH+])OC(C[SiH3])C(C)C | 203.1 |
| 2-oxopropyl | CC(=O)CC(C[SiH3])OC(C)=O | CC(=O)CC(C[SiH3])OC(C)=[OH+] | 213.8 |